## (CdO)4 clusters (from a machine-learned potential, ±0.05 eV), calculated

| isomer | shape | neighbours per atom | relative energy (eV) |
| --- | --- | --- | --- |
| A | flat | 2.0 | 0.0 |
| B | round | 3.0 | 1.5 |
| C | round | 2.2 | 2.5 |
| D | flattened | 1.8 | 2.6 |
| E | flattened | 2.2 | 2.8 |
| F | flat | 1.8 | 2.8 |
| G | flattened | 2.0 | 2.9 |

Isomer A (Å):
Cd 0.684 2.368 -1.917
O 2.829 -1.272 -0.087
Cd 0.910 -1.320 0.419
O 2.625 2.061 -2.192
O -1.236 2.317 -1.414
Cd -1.338 0.666 -0.318
Cd 2.930 0.379 -1.183
O -1.031 -1.014 0.694

Neighbours:
Cd: 4 with 2 O
O: 4 with 2 Cd

Isomer B (Å):
Cd (0.02, 0.03, 0.01); O (-0.09, -0.07, 2.19); O (-0.07, 2.21, -0.07); Cd (0.01, 2.11, 2.11); O (2.20, -0.07, -0.07); Cd (2.09, 0.01, 2.11); Cd (2.11, 2.11, 0.04); O (2.19, 2.19, 2.22)

Neighbours:
Cd: 4 with 3 O
O: 4 with 3 Cd

Isomer C (Å):
Cd 0.353 -0.477 0.199
O 0.194 -0.451 2.339
O 3.795 0.543 1.579
Cd 0.196 1.694 2.283
O 1.417 0.475 -1.150
Cd 2.335 -0.423 2.470
Cd 2.519 1.710 0.261
O 1.227 3.080 1.347

Neighbours:
Cd: 3 with 2 O, 1 with 3 O
O: 3 with 2 Cd, 1 with 3 Cd

---

## (SiO2)2 clusters (machine-learned potential, ±0.05 eV)

isomer  shape    neighbours per atom  relative energy (eV)
A       flat     2.0                  0.0
B       long     2.0                  2.4
C       flat     2.0                  3.3
D       compact  2.7                  3.7
E       flat     1.7                  4.1
F       flat     1.7                  4.2

Isomer A (Å):
6
Si2O4
O      -1.742      0.763      3.501
O       1.405     -1.383     -0.251
Si     -0.861      0.162      2.450
O      -0.839     -1.263      1.608
Si      0.523     -0.781      0.800
O       0.501      0.644      1.641

Neighbours:
O: 2 with 1 Si, 2 with 2 Si
Si: 2 with 3 O

Isomer B (Å):
Si -0.296 0.163 -2.312
Si 0.501 0.392 -0.080
O -0.226 -0.810 -0.923
O 0.459 1.373 -1.391
O 0.223 0.807 1.456
O 1.706 0.241 0.985

Neighbours:
O: 2 with 2 Si, 2 with 1 Si
Si: 1 with 2 O, 1 with 4 O

Isomer C (Å):
6
Si2O4
O       1.149      1.397      1.534
O       0.889     -1.147      0.370
Si      0.364      0.359      0.784
O      -0.169     -1.865     -0.359
Si     -1.612     -1.036     -0.599
O      -1.136      0.359      0.177

Neighbours:
O: 2 with 1 O and 1 Si, 1 with 1 Si, 1 with 2 Si
Si: 1 with 3 O, 1 with 2 O

---

## LiNC clusters by size (errors not measured)

units  shape  neighbours per atom  binding energy per unit, from single units (kJ/mol)
2      flat   2.0                  119
3      flat   2.0                  148

---

## WO3 clusters (from a machine-learned potential, ±0.5 kcal/mol)

isomer	shape	neighbours per atom	relative energy (kcal/mol)
A	flattened	1.5	0
B	long	2.0	95
C	flat	2.0	107
D	flat	1.5	134

Isomer A (Å):
4
WO3
O      -1.089      0.487      1.179
O      -0.682     -0.122     -1.507
O       1.252     -0.791      0.380
W       0.100      0.411     -0.067

Neighbours:
O: 3 with 1 W
W: 1 with 3 O

Isomer B (Å):
atom,x,y,z
W,-0.342,0.115,0.711
O,-0.894,-0.124,-1.091
O,0.688,1.388,1.154
O,0.127,-1.096,-0.675

Neighbours:
O: 2 with 1 O and 1 W, 1 with 1 W
W: 1 with 3 O

Isomer C (Å):
O (2.17, 2.58, -0.38); O (0.23, 1.58, 1.25); O (0.65, 0.23, 1.77); W (1.88, 1.18, 0.56)

Neighbours:
O: 2 with 1 O and 1 W, 1 with 1 W
W: 1 with 3 O